Electron affinities of radicals (calculated, isolated molecules, 298.15 K, from a machine-learned potential, ±1.9 kJ/mol):

radical: anion | electron affinity (kJ/mol)
FC1CCC[N]C1: FC1CCC[N-]C1 | 106
FC1CC1([S])SCBr: FC1CC1([S-])SCBr | 269